Reaction enthalpies from bond strengths (computed, isolated molecules, 298.15 K, bond dissociation enthalpies in kJ/mol, ±1.8 kJ/mol)

CNC(=O)OCO + chloromethane (CCl) -> CC(=O)OCO + CNCl: ΔH 134.5 kJ/mol
  broken: C-N in CNC(=O)OCO 433.0, C-Cl in chloromethane (CCl) 349.7
  formed: C-C in CC(=O)OCO 399.4, N-Cl in CNCl 248.8

NCOCCl + hydrogen chloride (Cl) -> dichloromethane (ClCCl) + NCO: ΔH 22.9 kJ/mol
  broken: C-O in NCOCCl 359.8, Cl-H in hydrogen chloride (Cl) 431.1
  formed: C-Cl in dichloromethane (ClCCl) 329.8, O-H in NCO 438.2

C[SiH2]Cl + hydrogen chloride (Cl) -> ClC[SiH2]Cl + hydrogen ([H][H]): ΔH 86.3 kJ/mol
  broken: C-H in C[SiH2]Cl 426.8, Cl-H in hydrogen chloride (Cl) 431.1
  formed: C-Cl in ClC[SiH2]Cl 336.2, H-H in hydrogen ([H][H]) 435.4

C=Cc1cccc(O)n1 + hydrogen ([H][H]) -> 2-hydroxypyridine (Oc1ccccn1) + ethylene (C=C): ΔH -4.4 kJ/mol
  broken: C-C in C=Cc1cccc(O)n1 476.4, H-H in hydrogen ([H][H]) 435.4
  formed: C-H in 2-hydroxypyridine (Oc1ccccn1) 454.1, C-H in ethylene (C=C) 462.1

OC(O)CBr + hydrogen ([H][H]) -> hydrogen bromide (Br) + CC(O)O: ΔH -61.3 kJ/mol
  broken: Br-C in OC(O)CBr 300.1, H-H in hydrogen ([H][H]) 435.4
  formed: Br-H in hydrogen bromide (Br) 364.7, C-H in CC(O)O 432.1